**Calculated conformers (isolated molecules, atoms numbered as in the SMILES, hydrogens last, machine-learned potential, ±0.4 kJ/mol)**

CC(=O)OCO/C=C/CO

conformer: shape, relative energy (kJ/mol)
1: C1-C2-O4-C5 -177°; C2-O4-C5-O6 83°; O4-C5-O6-C7 72°; C5-O6-C7-C8 -9°; C7-C8-C9-O10 117°, 0.00
2: C1-C2-O4-C5 178°; C2-O4-C5-O6 -90°; O4-C5-O6-C7 91°; C5-O6-C7-C8 -167°; C7-C8-C9-O10 -115°, 1.24
3: C1-C2-O4-C5 -175°; C2-O4-C5-O6 84°; O4-C5-O6-C7 70°; C5-O6-C7-C8 -170°; C7-C8-C9-O10 116°, 3.78
4: C1-C2-O4-C5 -177°; C2-O4-C5-O6 -180°; O4-C5-O6-C7 77°; C5-O6-C7-C8 -8°; C7-C8-C9-O10 -116°, 4.77
5: C1-C2-O4-C5 176°; C2-O4-C5-O6 -83°; O4-C5-O6-C7 179°; C5-O6-C7-C8 2°; C7-C8-C9-O10 -116°, 5.29

CC(=O)OCO/C=C\CO

1: C1-C2-O4-C5 -176°; C2-O4-C5-O6 74°; O4-C5-O6-C7 -122°; C5-O6-C7-C8 128°; C7-C8-C9-O10 -111°; hydrogen bond O10-H···O3 2.08 Å, 0.00
2: C1-C2-O4-C5 175°; C2-O4-C5-O6 -96°; O4-C5-O6-C7 80°; C5-O6-C7-C8 -157°; C7-C8-C9-O10 120°, 2.33
3: C1-C2-O4-C5 180°; C2-O4-C5-O6 -177°; O4-C5-O6-C7 -73°; C5-O6-C7-C8 169°; C7-C8-C9-O10 120°, 2.96
4: C1-C2-O4-C5 -173°; C2-O4-C5-O6 79°; O4-C5-O6-C7 69°; C5-O6-C7-C8 -150°; C7-C8-C9-O10 122°, 3.74

CC(=O)OCO/C=C\N(C)C

1: C1-C2-O4-C5 -175°; C2-O4-C5-O6 77°; O4-C5-O6-C7 69°; C5-O6-C7-C8 -144°; C7-C8-N9-C10 25°, 0.00
2: C1-C2-O4-C5 175°; C2-O4-C5-O6 -76°; O4-C5-O6-C7 -68°; C5-O6-C7-C8 146°; C7-C8-N9-C10 -161°, 0.08
3: C1-C2-O4-C5 -174°; C2-O4-C5-O6 101°; O4-C5-O6-C7 -74°; C5-O6-C7-C8 147°; C7-C8-N9-C10 152°, 2.80
4: C1-C2-O4-C5 176°; C2-O4-C5-O6 -101°; O4-C5-O6-C7 77°; C5-O6-C7-C8 -158°; C7-C8-N9-C10 -23°, 2.94
5: C1-C2-O4-C5 -179°; C2-O4-C5-O6 100°; O4-C5-O6-C7 -83°; C5-O6-C7-C8 -179°; C7-C8-N9-C10 152°, 3.40